**Vibrations, calculated (isolated molecules, harmonic)**

**C#CC[C@@H](c1ccccc1)[S@](C)=O, C11H12OS**

Vibrational wavenumbers, cm⁻¹: 42, 50, 55, 91, 110, 184, 205, 210, 258, 289, 302, 333, 360, 396, 410, 494, 534, 590, 627, 646, 658, 698, 710, 744, 785, 826, 858, 930, 941, 953, 967, 986, 989, 1008, 1019, 1048, 1066, 1099, 1109, 1174, 1189, 1202, 1213, 1238, 1321, 1330, 1344, 1353, 1380, 1456, 1471, 1486, 1488, 1533, 1632, 1652, 2178, 3044, 3048, 3060, 3100, 3151, 3161, 3176, 3178, 3190, 3200, 3210, 3463
Zero-point energy: 124.7 kcal/mol
Entropy at 298.15 K (vibrations below 60 cm^-1 counted as 60): 479.8 J/(mol K)
Rotational constants (GHz): 0.888, 0.587, 0.423

**CC(=O)NCC(=O)c1c([N+](=O)[O-])csc1Cl, C8H7ClN2O4S**

Vibrational wavenumbers, cm⁻¹: 10, 25, 36, 52, 78, 83, 87, 137, 156, 174, 237, 266, 272, 304, 328, 371, 412, 432, 436, 480, 517, 521, 552, 628, 644, 686, 708, 736, 762, 811, 831, 878, 896, 976, 1000, 1039, 1060, 1080, 1129, 1149, 1234, 1274, 1313, 1368, 1376, 1407, 1430, 1445, 1476, 1480, 1492, 1543, 1560, 1596, 1743, 1767, 3058, 3073, 3144, 3146, 3146, 3268, 3666
Zero-point energy: 95.8 kcal/mol
Entropy at 298.15 K (vibrations below 60 cm^-1 counted as 60): 542.6 J/(mol K)
Rotational constants (GHz): 0.514, 0.423, 0.363

**CNc1cccc(O)c1C(F)F, C8H9F2NO**

Vibrational wavenumbers, cm⁻¹: 53, 86, 97, 176, 196, 215, 249, 254, 304, 330, 357, 407, 418, 518, 538, 566, 576, 628, 632, 734, 752, 794, 840, 850, 976, 991, 1048, 1086, 1103, 1124, 1158, 1184, 1196, 1236, 1246, 1310, 1342, 1374, 1382, 1433, 1471, 1489, 1499, 1526, 1535, 1584, 1649, 1679, 3008, 3077, 3143, 3167, 3179, 3197, 3226, 3664, 3850
Zero-point energy: 102.5 kcal/mol
Entropy at 298.15 K (vibrations below 60 cm^-1 counted as 60): 436.4 J/(mol K)
Rotational constants (GHz): 1.076, 0.981, 0.567

**C1CNC[C@@H](C[C@H]2CCNCN2)C1, C10H21N3**

Vibrational wavenumbers, cm⁻¹: 40, 57, 83, 147, 176, 238, 256, 266, 289, 336, 368, 424, 452, 458, 467, 494, 508, 590, 614, 774, 792, 806, 818, 837, 870, 885, 895, 914, 920, 962, 974, 982, 1003, 1037, 1059, 1074, 1106, 1119, 1134, 1137, 1141, 1155, 1168, 1181, 1203, 1212, 1239, 1260, 1270, 1290, 1310, 1329, 1338, 1342, 1349, 1351, 1362, 1376, 1383, 1392, 1396, 1408, 1414, 1427, 1470, 1476, 1480, 1486, 1488, 1491, 1499, 1501, 1504, 1507, 1516, 2930, 2955, 2996, 2999, 3006, 3013, 3015, 3017, 3023, 3027, 3058, 3067, 3071, 3075, 3080, 3085, 3088, 3096, 3489, 3502, 3523
Zero-point energy: 199.0 kcal/mol
Entropy at 298.15 K (vibrations below 60 cm^-1 counted as 60): 454.9 J/(mol K)
Rotational constants (GHz): 2.091, 0.338, 0.323

**C[C@@H]1CCCN[C@@H](B(O)O)[C@H](Nc2ccc3c(c2)CCCC3)[C@@H]1N, C18H30BN3O2**

Vibrational wavenumbers, cm⁻¹: 23, 25, 36, 54, 60, 78, 96, 103, 121, 132, 162, 196, 214, 218, 228, 233, 257, 272, 274, 286, 295, 316, 340, 359, 380, 394, 420, 426, 436, 446, 457, 475, 503, 522, 530, 550, 581, 595, 611, 641, 651, 666, 713, 722, 744, 749, 778, 792, 821, 838, 845, 858, 874, 883, 886, 899, 924, 925, 952, 957, 962, 965, 984, 1004, 1011, 1024, 1028, 1039, 1062, 1082, 1088, 1106, 1109, 1118, 1127, 1143, 1152, 1158, 1171, 1184, 1193, 1197, 1202, 1210, 1231, 1246, 1257, 1271, 1278, 1280, 1292, 1313, 1315, 1330, 1337, 1344, 1353, 1364, 1368, 1374, 1380, 1381, 1391, 1394, 1398, 1408, 1411, 1419, 1424, 1436, 1453, 1480, 1485, 1488, 1494, 1496, 1502, 1505, 1506, 1514, 1523, 1528, 1550, 1632, 1657, 1665, 2966, 2979, 3012, 3013, 3019, 3020, 3023, 3028, 3028, 3033, 3040, 3047, 3065, 3066, 3067, 3068, 3081, 3082, 3085, 3092, 3106, 3156, 3170, 3174, 3492, 3533, 3536, 3573, 3842, 3875
Zero-point energy: 300.1 kcal/mol
Entropy at 298.15 K (vibrations below 60 cm^-1 counted as 60): 665.6 J/(mol K)
Rotational constants (GHz): 0.390, 0.130, 0.114

**C[C@@H]1CCCN[C@@H](B(O)O)[C@H](Nc2ccc3c(c2)CCCC3)[C@H]1N, C18H30BN3O2**

Vibrational wavenumbers, cm⁻¹: 6, 34, 38, 67, 73, 83, 90, 126, 148, 167, 188, 192, 226, 239, 247, 273, 275, 292, 298, 312, 333, 337, 348, 361, 386, 400, 427, 436, 442, 452, 470, 497, 515, 536, 551, 575, 583, 591, 614, 642, 657, 684, 710, 745, 746, 752, 787, 804, 808, 832, 844, 865, 871, 883, 898, 920, 942, 951, 954, 964, 969, 980, 993, 1008, 1036, 1043, 1050, 1066, 1080, 1086, 1090, 1106, 1123, 1140, 1154, 1158, 1169, 1174, 1184, 1188, 1196, 1209, 1232, 1244, 1264, 1277, 1278, 1280, 1286, 1292, 1314, 1332, 1337, 1338, 1350, 1359, 1368, 1374, 1379, 1382, 1384, 1390, 1391, 1410, 1419, 1422, 1423, 1433, 1437, 1451, 1457, 1480, 1483, 1488, 1493, 1496, 1501, 1503, 1506, 1512, 1520, 1525, 1549, 1620, 1646, 1665, 2963, 2972, 2979, 2987, 2998, 3007, 3014, 3022, 3023, 3027, 3034, 3037, 3064, 3064, 3067, 3068, 3080, 3083, 3092, 3105, 3143, 3143, 3157, 3189, 3230, 3482, 3558, 3565, 3579, 3850
Zero-point energy: 301.0 kcal/mol
Entropy at 298.15 K (vibrations below 60 cm^-1 counted as 60): 648.1 J/(mol K)
Rotational constants (GHz): 0.474, 0.110, 0.108